## Calculated bond strengths (gas phase, 298.15 K, some bonds left out, ±1.9 kJ/mol)

### OCc1ncns1

bond: radicals formed | bond dissociation enthalpy (kJ/mol)
C-O: [OH] (hydroxyl radical) + [CH2]c1ncns1 | 342
C-C: [CH2]O + [c]1ncns1 | 424
O-H: [O]Cc1ncns1 + [H] (hydrogen atom) | 443
C-H: O[CH]c1ncns1 + [H] (hydrogen atom) | 331
C-H: OCc1n[c]ns1 + [H] (hydrogen atom) | 476

### CC(CN)N=O

C-C: [CH3] (methyl radical) + NC[CH]N=O | 251
C-C: C[CH]N=O + [CH2]N | 220
C-N: C[CH]CN + [N]=O | 172
C-H: [CH2]C(CN)N=O + [H] (hydrogen atom) | 419
C-H: C[C](CN)N=O + [H] (hydrogen atom) | 288
N-H: CC(C[NH])N=O + [H] (hydrogen atom) | 422

### Fc1c[nH]nn1

C-F: [F] (fluorine atom) + [c]1c[nH]nn1 | 540
C-H: Fc1[c][nH]nn1 + [H] (hydrogen atom) | 515
N-H: FC1=C[N]N=N1 + [H] (hydrogen atom) | 434

### COC(=N)CS(C)=O

C-O: [CH3] (methyl radical) + CS(=O)CC(=N)[O] | 324
C-O: C[O] (methoxy radical) + CS(=O)C[C]=N | 410
C-C: CO[C]=N + [CH2]S(C)=O | 393
C-S: [CH2]C(=N)OC + C[S]=O | 199
C-S: COC(=N)C[S]=O + [CH3] (methyl radical) | 234
C-H: [CH2]OC(=N)CS(C)=O + [H] (hydrogen atom) | 415
N-H: COC(=[N])CS(C)=O + [H] (hydrogen atom) | 419
C-H: COC(=N)[CH]S(C)=O + [H] (hydrogen atom) | 396
C-H: [CH2]S(=O)CC(=N)OC + [H] (hydrogen atom) | 428

### C#CC1CC(=O)OC1=O

C-C: [C]#C + O=C1[CH]CC(=O)O1 | 481
C-H: [C]#CC1CC(=O)OC1=O + [H] (hydrogen atom) | 562
C-H: C#C[C]1CC(=O)OC1=O + [H] (hydrogen atom) | 344
C-H: C#CC1[CH]C(=O)OC1=O + [H] (hydrogen atom) | 403

### CC(C)(C)CSSCS

C-C: [CH3] (methyl radical) + C[C](C)CSSCS | 355
C-C: C[C](C)C (tert-butyl radical) + [CH2]SSCS | 341
C-S: [CH2]C(C)(C)C + [S]SCS | 250
S-S: CC(C)(C)C[S] + [S]CS | 271
C-S: CC(C)(C)CS[S] + [CH2]S | 218
C-S: [CH2]SSCC(C)(C)C + [SH] (sulfanyl radical) | 286
C-H: [CH2]C(C)(C)CSSCS + [H] (hydrogen atom) | 427
C-H: CC(C)(C)[CH]SSCS + [H] (hydrogen atom) | 396
C-H: CC(C)(C)CSS[CH]S + [H] (hydrogen atom) | 370
S-H: CC(C)(C)CSSC[S] + [H] (hydrogen atom) | 361

### OCCc1ccno1

C-O: [OH] (hydroxyl radical) + [CH2]Cc1ccno1 | 400
C-C: [CH2]O + [CH2]c1ccno1 | 314
C-C: [CH2]CO + [c]1ccno1 | 471
O-H: [O]CCc1ccno1 + [H] (hydrogen atom) | 444
C-H: O[CH]Cc1ccno1 + [H] (hydrogen atom) | 398
C-H: OC[CH]c1ccno1 + [H] (hydrogen atom) | 373
C-H: OCCc1[c]cno1 + [H] (hydrogen atom) | 509
C-H: OCCc1c[c]no1 + [H] (hydrogen atom) | 489

### NCC1=CCC1

C-N: [NH2] (amino radical) + [CH2]C1=CCC1 | 293
C-C: [CH2]N + [C]1=CCC1 | 401
N-H: [NH]CC1=CCC1 + [H] (hydrogen atom) | 419
C-H: N[CH]C1=CCC1 + [H] (hydrogen atom) | 325
C-H: NCC1=[C]CC1 + [H] (hydrogen atom) | 466
C-H: NCC1=C[CH]C1 + [H] (hydrogen atom) | 381
C-H: NCC1=CC[CH]1 + [H] (hydrogen atom) | 384